Distorted molecules, calculated positions (Å) and forces (eV/Å, ±0.009). Atoms in the order of the SMILES, hydrogens last

**CC(C)(C)CN=C=N**

Energy above the relaxed shape: 1.823 eV

atom x y z Fx Fy Fz
C1 -1.188 1.066 0.041 0.435 -1.146 -8.387
C2 -0.478 -0.109 0.477 0.594 -0.994 2.449
C3 -1.120 -1.446 0.121 -0.178 0.239 -0.139
C4 -0.590 0.134 1.980 0.642 -0.937 1.053
C5 1.008 -0.140 0.127 -0.078 0.255 -0.165
N6 1.222 -0.376 -1.296 -0.002 0.014 0.024
C7 2.076 0.135 -1.990 0.010 0.007 -0.039
N8 2.989 0.477 -2.741 -0.019 0.000 0.036
H9 -2.223 1.069 -0.009 -1.894 0.105 0.967
H10 -1.101 0.863 -1.357 -0.308 0.645 3.073
H11 -0.713 1.983 -0.045 0.845 1.774 0.948
H12 -2.185 -1.430 0.357 0.006 -0.005 0.000
H13 -0.662 -2.261 0.684 0.026 0.092 0.004
H14 -1.006 -1.659 -0.941 -0.008 0.043 -0.016
H15 -1.635 0.141 2.287 0.016 -0.020 -0.034
H16 -0.149 1.093 2.258 0.004 -0.048 -0.030
H17 -0.080 -0.651 2.542 0.016 -0.024 0.243
H18 1.487 -0.957 0.672 -0.094 0.029 0.004
H19 1.480 0.797 0.437 0.000 -0.020 0.007
H20 2.847 1.318 -3.283 -0.014 -0.009 -0.001

**COC(=O)CC(=O)/C=C/[C@H]1CO1**

Energy above the relaxed shape: 4.665 eV

atom x y z Fx Fy Fz
C1 2.026 0.614 -2.634 2.942 -6.902 8.667
O2 0.808 -0.060 -2.386 -1.603 4.747 -5.413
C3 0.620 -0.851 -1.491 6.585 -6.010 6.509
O4 1.738 -1.260 -0.820 -5.495 1.407 -1.853
C5 -0.725 -1.455 -1.359 -2.163 -0.467 0.237
C6 -1.812 -0.398 -0.753 1.630 -1.561 -8.002
O7 -2.624 -0.017 -1.639 0.830 -0.352 3.286
C8 -1.468 0.155 0.459 0.775 -1.385 1.468
C9 -0.624 -0.365 1.336 2.910 -1.975 1.464
C10 -0.459 0.031 2.826 -1.740 4.303 -0.842
C11 -0.011 1.488 3.088 -5.952 -4.054 -5.420
O12 -1.551 1.151 3.227 4.279 -1.244 -0.804
H13 2.283 1.193 -1.680 0.221 -1.297 -1.277
H14 2.778 -0.156 -2.983 -0.535 0.954 1.036
H15 1.935 1.227 -3.295 -1.955 6.823 -7.759
H16 -0.749 -2.294 -0.642 0.615 0.172 -0.633
H17 -1.070 -1.810 -2.393 0.319 0.698 1.619
H18 -2.197 0.743 0.731 -3.389 3.797 2.097
H19 0.139 -1.124 0.912 -1.190 1.095 1.152
H20 -0.341 -0.608 3.697 0.038 -0.480 -0.792
H21 0.388 1.717 3.921 2.740 1.448 5.802
H22 0.170 2.107 2.243 0.135 0.280 -0.543

**NCC[C@H](F)C1CC1**

Energy above the relaxed shape: 0.615 eV

atom x y z Fx Fy Fz
N1 0.050 -2.692 0.378 0.019 -0.010 -0.017
C2 -1.120 -1.915 0.790 -0.163 -0.036 -0.062
C3 -1.118 -0.563 0.094 1.373 -0.363 0.027
C4 0.150 0.248 0.511 -8.761 5.177 0.534
F5 -0.130 0.604 1.883 0.856 -0.577 -0.584
C6 0.122 1.594 -0.241 1.080 -1.236 0.269
C7 1.424 2.339 -0.254 0.009 0.082 -0.063
C8 0.966 1.610 -1.485 0.003 0.174 -0.109
H9 0.151 -3.516 0.954 0.002 0.008 -0.004
H10 -0.065 -3.017 -0.574 -0.006 0.001 0.009
H11 -2.068 -2.422 0.588 -0.024 -0.049 0.019
H12 -1.058 -1.759 1.866 0.002 0.011 -0.004
H13 -1.060 -0.706 -0.988 -0.068 -0.079 -0.038
H14 -2.050 -0.034 0.303 0.356 0.254 0.130
H15 0.976 -0.237 0.438 5.312 -3.066 -0.259
H16 -0.785 2.185 -0.253 -0.054 -0.340 0.208
H17 2.239 1.911 0.311 -0.001 0.036 0.006
H18 1.389 3.416 -0.261 0.022 0.029 -0.019
H19 0.619 2.194 -2.323 0.039 -0.009 -0.004
H20 1.479 0.696 -1.747 0.003 -0.006 -0.036

**FC(F)[C@H]1CC[C@H](Cc2ccccc2)C1**

Energy above the relaxed shape: 2.138 eV

atom x y z Fx Fy Fz
F1 -3.087 2.101 0.299 0.260 0.176 0.260
C2 -2.526 2.959 -0.614 -5.358 -0.152 0.470
F3 -3.520 2.928 -1.669 1.766 0.443 1.136
C4 -1.286 2.502 -1.040 5.105 -0.683 -0.927
C5 -0.143 2.564 0.050 -0.768 -0.233 0.242
C6 0.649 1.266 -0.071 0.531 -0.914 -0.771
C7 -0.440 0.282 -0.560 0.022 -1.842 3.837
C8 0.050 -1.090 -1.060 1.967 1.649 2.793
C9 0.674 -1.906 0.111 3.695 3.181 -4.194
C10 2.066 -1.869 0.179 4.111 0.420 0.109
C11 2.846 -2.483 1.199 -5.608 -1.627 0.865
C12 2.050 -3.258 2.171 1.860 2.012 -1.304
C13 0.681 -3.228 2.056 0.344 -1.853 2.763
C14 0.070 -2.579 1.051 -4.187 -0.855 0.448
C15 -1.150 1.095 -1.529 -5.086 -1.595 -2.120
H16 -2.549 3.944 -0.173 -0.043 0.337 -0.130
H17 -0.969 3.149 -1.823 0.091 0.719 -0.745
H18 -0.657 2.511 1.017 0.404 0.458 0.028
H19 0.462 3.446 -0.078 0.049 0.339 0.350
H20 1.455 1.248 -0.849 -0.566 0.527 0.393
H21 1.151 0.962 0.855 -0.300 0.103 -0.093
H22 -1.089 0.030 0.397 0.836 0.731 -1.800
H23 -0.689 -1.685 -1.383 -3.150 -1.662 -1.512
H24 0.704 -0.872 -1.889 0.729 -0.454 -0.110
H25 2.756 -1.328 -0.548 -1.581 -0.463 0.535
H26 3.869 -2.518 1.307 2.055 0.361 -0.259
H27 2.566 -3.677 3.016 -0.089 -0.387 0.110
H28 0.035 -3.731 2.809 0.717 0.312 -0.629
H29 -1.000 -2.649 0.976 -0.488 -0.001 0.239
H30 -2.275 0.685 -1.714 2.568 0.631 0.199
H31 -0.660 1.010 -2.495 0.113 0.320 -0.183

**C=C[C@H](N/C=C/c1ccc(N)cc1)B(O)O**

Energy above the relaxed shape: 4.302 eV

atom x y z Fx Fy Fz
C1 -3.333 -0.673 -0.086 -0.878 -5.601 -5.084
C2 -3.182 0.437 0.522 -2.503 4.192 -1.296
C3 -2.290 0.650 1.619 2.059 5.139 1.675
N4 -1.234 -0.198 2.020 -2.743 -3.622 0.696
C5 -0.282 -0.555 1.109 2.610 -0.996 1.097
C6 0.149 0.148 0.073 -3.007 2.061 -0.099
C7 1.289 -0.079 -0.672 3.727 -2.024 -2.513
C8 1.403 0.435 -2.019 0.890 -0.624 1.407
C9 2.475 0.241 -2.833 3.106 -1.299 -0.651
C10 3.662 -0.585 -2.346 -5.055 2.601 -0.188
N11 4.698 -0.870 -3.086 3.211 2.656 -6.998
C12 3.526 -1.101 -1.125 -0.420 -1.421 4.300
C13 2.354 -0.939 -0.267 0.834 2.355 -3.722
B14 -2.970 1.147 2.937 -3.695 1.903 2.030
O15 -4.346 1.720 2.943 2.058 -0.976 -1.892
O16 -2.396 1.161 4.209 3.252 -2.621 -2.636
H17 -4.115 -0.833 -1.134 2.488 0.516 3.583
H18 -2.589 -1.571 0.114 -1.842 1.762 -0.405
H19 -3.868 1.372 0.121 1.894 -2.248 1.350
H20 -1.685 1.668 1.411 -1.291 -1.480 0.094
H21 -1.728 -1.121 2.246 1.014 1.403 0.289
H22 0.328 -1.348 1.608 -0.243 0.374 -1.166
H23 -0.497 0.997 -0.314 0.655 -1.063 0.626
H24 0.657 1.062 -2.385 -1.368 0.881 -0.449
H25 2.547 0.688 -3.870 -0.233 -0.532 1.367
H26 5.614 -1.145 -2.817 0.081 -0.395 1.187
H27 4.881 -0.164 -3.958 -0.920 -2.338 2.809
H28 4.444 -1.623 -0.715 -1.373 0.375 -0.298
H29 2.414 -1.252 0.706 0.080 -1.001 2.151
H30 -4.773 1.765 2.028 1.194 -0.286 2.062
H31 -1.453 0.594 4.044 -3.582 2.308 0.675

**CC/C(C[S@](C)=O)=N/C**

Energy above the relaxed shape: 1.613 eV

atom x y z Fx Fy Fz
C1 -1.245 2.899 -0.349 0.921 -2.588 3.270
C2 -0.093 1.821 -0.521 -3.356 1.928 -2.379
C3 -0.440 0.432 -0.371 -7.016 -0.473 1.607
C4 0.564 -0.570 -0.430 3.283 -1.461 -1.169
S5 1.530 -0.795 1.067 0.242 4.734 0.614
C6 2.722 -1.868 0.555 -0.500 -1.340 -2.521
O7 0.696 -1.372 2.087 -1.350 -1.624 1.363
N8 -1.782 0.168 -0.149 4.740 -0.186 -0.109
C9 -2.087 -1.266 0.149 -2.637 1.505 0.210
H10 -0.867 3.860 -0.488 0.664 1.500 -0.496
H11 -2.113 2.712 -0.908 -0.864 -0.329 -0.953
H12 -1.565 2.835 0.748 0.272 0.147 -1.413
H13 0.272 1.953 -1.513 0.498 0.064 -1.139
H14 0.684 2.089 0.054 2.845 0.812 2.420
H15 1.363 -0.338 -1.185 -0.646 0.174 0.486
H16 0.262 -1.553 -0.677 -0.918 -1.002 -0.351
H17 3.319 -2.130 1.342 1.581 -0.300 2.132
H18 2.257 -2.765 0.218 -0.375 -1.003 -0.468
H19 3.287 -1.452 -0.253 0.396 0.376 -0.336
H20 -3.199 -1.214 0.528 2.127 -0.502 -0.794
H21 -2.053 -1.780 -0.810 -0.093 -0.489 0.189
H22 -1.482 -1.722 0.929 0.185 0.059 -0.164

**CC(=O)NC[C@H](CN)CCO**

Energy above the relaxed shape: 8.028 eV

atom x y z Fx Fy Fz
C1 -2.974 0.557 -2.268 0.703 0.753 1.244
C2 -2.028 0.140 -1.116 -1.866 1.057 1.426
O3 -2.414 0.381 0.053 1.024 -0.692 -1.579
N4 -0.827 -0.417 -1.405 -1.282 0.988 1.912
C5 0.042 -0.823 -0.348 -0.437 -6.870 -0.637
C6 0.784 0.150 0.352 -4.007 9.599 -16.432
C7 2.078 0.576 -0.540 -9.297 9.010 -0.204
N8 2.765 -0.474 -0.490 10.256 -5.227 -5.291
C9 1.154 -0.027 1.491 5.704 -4.777 21.176
C10 0.056 -0.362 2.489 -4.927 1.833 5.642
O11 -1.038 0.784 2.592 0.719 -1.665 -2.302
H12 -3.226 1.693 -2.098 0.266 -2.522 -0.640
H13 -2.453 0.320 -3.160 0.560 0.666 -1.298
H14 -3.815 -0.138 -2.346 -0.267 0.586 0.708
H15 -0.591 -0.574 -2.325 0.525 -0.351 -1.975
H16 0.857 -1.580 -0.808 -1.949 1.366 0.826
H17 -0.564 -1.497 0.415 1.001 1.358 -1.667
H18 0.125 1.145 0.231 1.098 -1.710 0.769
H19 2.389 1.642 -0.177 0.109 -1.880 -0.273
H20 1.557 0.790 -1.521 0.965 -0.320 0.506
H21 3.438 -0.384 0.182 1.375 -0.590 3.795
H22 3.730 -0.123 -1.169 -2.955 -1.983 0.794
H23 1.695 0.775 2.123 -0.446 -0.705 -1.741
H24 1.775 -1.010 1.790 -0.447 1.659 -1.416
H25 0.166 -0.260 3.803 1.095 -0.713 -4.020
H26 -0.638 -1.268 2.442 1.595 0.821 -0.634
H27 -1.596 0.658 1.761 0.883 0.312 1.312